Computed positions (pm), relaxed molecules. Atoms in the order of the SMILES, hydrogens last

C=C[C@H](S/C=C/F)c1ccc(C)cc1

Double bonds: C1=C2, C5=C6
Aromatic bonds: C8:C9, C8:C14, C9:C10, C10:C11, C11:C13, C13:C14

atom x y z
C1 94.6 323.2 -49.7
C2 66.7 215.0 22.8
C3 -33.9 112.2 -18.0
S4 -181.7 121.4 91.2
C5 -235.4 284.4 56.6
C6 -357.1 303.6 6.9
F7 -406.2 427.1 -11.0
C8 18.2 -28.9 -9.6
C9 62.2 -82.7 111.2
C10 110.7 -212.9 116.9
C11 116.7 -292.6 2.8
C12 170.0 -433.0 8.5
C13 72.1 -238.3 -117.7
C14 23.4 -108.5 -123.9
H15 45.3 341.5 -144.3
H16 167.4 395.7 -16.5
H17 116.2 198.3 117.7
H18 -68.2 132.3 -119.6
H19 -171.7 368.2 81.2
H20 -426.6 225.9 -21.1
H21 57.5 -23.3 201.5
H22 144.0 -253.2 211.6
H23 101.1 -502.9 -38.8
H24 185.3 -465.0 111.3
H25 265.3 -440.7 -43.7
H26 75.2 -298.5 -207.6
H27 -11.1 -68.4 -218.3

CN(C)/C=C(\C#N)C1CC1

Double bond: C4=C5
Triple bond: C6#N7

atom x y z
C1 -55.6 47.7 277.9
N2 28.1 72.7 162.3
C3 170.6 64.4 186.5
C4 -24.9 45.3 40.1
C5 33.4 19.0 -79.7
C6 173.9 7.2 -101.6
N7 286.5 -4.6 -127.5
C8 -50.5 4.1 -202.4
C9 -178.0 -75.3 -197.9
C10 -58.2 -129.4 -270.7
H11 -47.3 -55.7 312.9
H12 -159.6 67.5 252.8
H13 -26.3 114.1 359.0
H14 191.5 110.1 283.0
H15 225.2 118.5 109.9
H16 206.2 -39.0 188.0
H17 -133.2 47.9 39.4
H18 -50.9 89.8 -268.7
H19 -204.6 -122.5 -104.6
H20 -261.4 -39.7 -256.4
H21 -4.7 -210.9 -224.0
H22 -60.1 -131.2 -378.6

CN(C)[C@@H]1C=C[C@H](C(=O)O)C=C1

Double bonds: C5=C6, C8=O9, C11=C12

atom x y z
C1 204.0 -91.7 80.8
N2 100.9 10.9 67.8
C3 141.9 130.0 141.6
C4 74.3 42.9 -75.0
C5 -35.4 145.9 -81.6
C6 -163.5 109.1 -82.1
C7 -204.3 -35.5 -85.7
C8 -242.2 -86.3 55.0
O9 -352.9 -126.4 79.3
O10 -146.7 -83.8 147.5
C11 -96.3 -120.6 -146.5
C12 31.5 -83.1 -145.8
H13 298.5 -60.7 34.3
H14 221.9 -110.4 186.4
H15 170.6 -184.3 34.8
H16 232.8 174.8 99.2
H17 161.8 102.4 244.9
H18 62.3 204.0 140.5
H19 166.3 82.5 -120.4
H20 -8.3 250.7 -81.6
H21 -242.3 183.0 -80.6
H22 -295.9 -46.2 -143.4
H23 -59.6 -48.5 114.6
H24 -126.4 -214.0 -192.0
H25 107.1 -144.8 -192.1

O=C(CCF)SCCl

Double bond: O1=C2

atom x y z
O1 74.1 82.3 -70.8
C2 -5.9 14.9 -11.4
C3 -19.0 14.0 139.4
C4 115.8 24.0 206.6
F5 186.1 -93.3 183.9
S6 -123.6 -91.4 -92.0
C7 -85.9 -49.6 -261.6
Cl8 -175.5 92.4 -320.7
H9 -79.5 101.0 166.3
H10 -72.0 -75.1 172.9
H11 173.8 106.1 165.4
H12 104.7 35.9 314.2
H13 -113.0 -134.2 -323.6
H14 20.0 -27.0 -268.6

C=C(S)CO/C=C/NC(C)=O

Double bonds: C1=C2, C6=C7, C9=O11

atom x y z
C1 173.9 -176.0 -170.7
C2 225.4 -59.6 -130.8
S3 368.3 -53.8 -28.1
C4 172.1 72.3 -180.6
O5 159.8 170.9 -79.3
C6 58.8 154.3 10.8
C7 -30.4 55.0 14.2
N8 -131.4 49.5 111.0
C9 -225.8 -49.3 110.5
C10 -330.4 -38.3 218.4
O11 -226.4 -138.2 27.3
H12 88.5 -177.8 -236.9
H13 215.4 -270.6 -139.0
H14 348.6 71.6 13.9
H15 75.9 56.5 -229.8
H16 242.3 115.2 -251.8
H17 58.3 235.0 82.7
H18 -32.3 -28.3 -54.0
H19 -136.5 120.9 181.3
H20 -298.0 22.4 302.7
H21 -355.5 -138.2 252.7
H22 -420.1 6.3 175.6

C=CC[C@](N)(O)c1ccc([N+](=O)[O-])cc1

Double bonds: C1=C2, N11=O12
Aromatic bonds: C7:C8, C7:C15, C8:C9, C9:C10, C10:C14, C14:C15

atom x y z
C1 196.5 243.4 -196.3
C2 88.3 180.5 -150.0
C3 16.6 219.4 -24.7
C4 42.6 120.6 90.5
N5 -25.5 168.7 207.8
O6 182.5 114.6 115.8
C7 -12.7 -17.2 56.6
C8 -151.0 -34.5 45.7
C9 -204.6 -157.7 12.1
C10 -117.8 -263.8 -9.9
N11 -173.8 -394.9 -45.0
O12 -95.9 -488.0 -58.6
O13 -295.0 -403.0 -58.4
C14 19.4 -250.2 0.7
C15 71.5 -125.7 34.1
H16 236.3 330.5 -145.9
H17 246.4 210.7 -286.4
H18 50.4 93.7 -203.1
H19 -90.9 224.1 -41.5
H20 50.1 317.9 8.6
H21 14.2 257.8 234.9
H22 -10.2 104.5 284.5
H23 228.6 121.9 31.4
H24 -216.4 49.2 65.6
H25 -310.9 -173.0 3.3
H26 83.0 -335.6 -16.2
H27 178.2 -113.2 44.6

NC/C=C/C=C\C=C\c1ccc(F)cc1

Double bonds: C3=C4, C5=C6, C7=C8
Aromatic bonds: C9:C10, C9:C15, C10:C11, C11:C12, C12:C14, C14:C15

atom x y z
N1 -478.1 322.3 -8.8
C2 -340.5 332.7 40.2
C3 -244.9 306.4 -71.4
C4 -150.0 211.6 -68.3
C5 -58.4 188.1 -178.1
C6 39.0 94.7 -182.6
C7 71.0 -0.1 -78.3
C8 168.8 -91.8 -91.7
C9 208.2 -192.3 6.9
C10 300.6 -290.6 -29.9
C11 340.5 -389.7 58.9
C12 286.9 -389.4 186.2
F13 324.5 -484.6 273.1
C14 195.9 -293.4 227.4
C15 157.3 -195.3 137.5
H16 -543.5 347.2 64.2
H17 -497.9 226.7 -35.1
H18 -317.6 265.7 123.8
H19 -326.7 435.0 76.0
H20 -256.6 368.0 -160.0
H21 -141.4 150.1 20.5
H22 -71.0 252.5 -264.4
H23 99.7 88.9 -272.2
H24 13.0 3.3 13.0
H25 224.0 -94.0 -185.1
H26 341.4 -289.6 -130.1
H27 411.5 -466.1 30.6
H28 157.2 -296.4 328.1
H29 87.1 -119.8 169.9

COC(=O)CC(=O)SCOc1ccccc1

Double bonds: C3=O4, C6=O7
Aromatic bonds: C11:C12, C11:C16, C12:C13, C13:C14, C14:C15, C15:C16

atom x y z
C1 -70.3 -351.2 274.4
O2 -1.4 -365.1 149.4
C3 -14.8 -260.2 67.3
O4 -78.3 -161.6 92.9
C5 61.5 -284.7 -61.2
C6 48.6 -165.2 -152.7
O7 -48.8 -146.2 -221.1
S8 189.8 -58.7 -146.3
C9 133.7 78.7 -252.1
O10 143.5 202.3 -188.0
C11 52.3 233.3 -90.0
C12 -58.1 155.4 -57.7
C13 -143.7 198.7 43.6
C14 -120.3 317.6 110.9
C15 -9.1 394.5 77.2
C16 77.3 352.6 -22.6
H17 -50.8 -443.1 328.5
H18 -176.8 -338.2 257.3
H19 -32.0 -265.4 329.0
H20 18.8 -371.8 -110.7
H21 165.4 -306.4 -36.8
H22 32.8 53.5 -284.9
H23 200.8 84.3 -337.2
H24 -79.2 62.2 -107.7
H25 -228.4 136.9 69.6
H26 -187.2 350.1 189.3
H27 10.6 487.3 129.1
H28 164.6 410.3 -49.8